Tautomeric equilibria (calculated, isolated molecules, 298.15 K, from a machine-learned potential, ±0.6 kcal/mol)

| tautomer A | tautomer B | ΔH (A to B) (kcal/mol) | ΔG (A to B) (kcal/mol) |
| --- | --- | --- | --- |
| O=C(O)C1=c2ccc(=CO)cc2N=C1 | O=Cc1ccc2c(C(=O)O)c[nH]c2c1 | -30.4 | -30.4 |
| O=CC1C=CC2=C(C(=O)O)C=NC2=C1 | O=Cc1ccc2c(C(=O)O)c[nH]c2c1 | -38.7 | -37.9 |
| O=Cc1ccc2c(c1)N=CC2C(=O)O | O=Cc1ccc2c(C(=O)O)c[nH]c2c1 | -18.3 | -18.0 |
| O=Cc1ccc2c(c1)N=CC2=C(O)O | O=Cc1ccc2c(C(=O)O)c[nH]c2c1 | -29.2 | -28.7 |
| O=Cc1ccc2c(c1)N=CC2=CO | O=Cc1ccc2c(C=O)c[nH]c2c1 | -16.5 | -16.3 |
| O=Cc1ccc2c(c1)N=CC2C=O | O=Cc1ccc2c(C=O)c[nH]c2c1 | -18.3 | -17.7 |
| O=CC1=C2C=CC(C=O)C=C2N=C1 | O=Cc1ccc2c(C=O)c[nH]c2c1 | -39.5 | -38.7 |
| O=CC1=c2ccc(=CO)cc2N=C1 | O=Cc1ccc2c(C=O)c[nH]c2c1 | -30.7 | -30.6 |
| OC=c1ccc2c(c1)N=CC=2Cc1ccccc1 | O=Cc1ccc2c(Cc3ccccc3)c[nH]c2c1 | -30.3 | -30.3 |
| O=Cc1ccc2c(c1)N=CC2Cc1ccccc1 | O=Cc1ccc2c(Cc3ccccc3)c[nH]c2c1 | -11.7 | -11.7 |
| O=CC1C=CC2=C(Cc3ccccc3)C=NC2=C1 | O=Cc1ccc2c(Cc3ccccc3)c[nH]c2c1 | -36.6 | -36.0 |